# Reaction energies, computed (gas phase, 298.15 K, ±3 kJ/mol)

| reaction | type | ΔH (kJ/mol) | ΔG (kJ/mol) | log10 K |
| --- | --- | --- | --- | --- |
| O=CC1CCC(S)C1 + hydrogen, [H][H] → OCC1CCC(S)C1 | hydrogenation of the C=O bond | -70 | -34 | 5.9 |
| O=CC1CCC(S)C1 + hydroxylamine, NO → ON=CC1CCC(S)C1 + water, O | oxime formation | -51 | -45 | 7.9 |
| O=CC1CCC(S)C1 + methane, C → formaldehyde, C=O + CC1CCC(S)C1 | exchange of groups with methane | 46 | 40 | -7.1 |
| O=CC1CCC(S)C1 + methanol, CO → COC(O)C1CCC(S)C1 | addition of methanol to the carbonyl group | -51 | 3 | -0.6 |
| O=CC1CCC(S)C1 + chlorine, ClCl → O=CC1CCC(S)C1Cl + hydrogen chloride, Cl | chlorination of a saturated carbon | -126 | -123 | 21.6 |
| O=CC1CCC(S)C1 + chlorine, ClCl → O=CC1CCC(S)(Cl)C1 + hydrogen chloride, Cl | chlorination of a saturated carbon | -127 | -124 | 21.6 |
| O=CC1CCC(S)C1 + methylamine, CN → CN=CC1CCC(S)C1 + water, O | imine formation with methylamine | -19 | -14 | 2.5 |
| O=CC1CCC(S)C1 + hydrogen peroxide, OO → O=C(O)C1CCC(S)C1 + water, O | oxidation of the C(=O)-H group with hydrogen peroxide | -369 | -361 | 63.3 |